**Calculated conformers of CO[C@@H]1CCCCC1=O (gas phase, atoms numbered as in the SMILES, hydrogens last, ±0.004 eV)**

| conformer | shape | ΔE (eV) |
| --- | --- | --- |
| 1 | C1-O2-C3-C4 -173° | 0.000 |
| 2 | C1-O2-C3-C4 -165° | 0.018 |
| 3 | C1-O2-C3-C4 -74° | 0.070 |
| 4 | C1-O2-C3-C4 -77° | 0.134 |